Calculated conformers (gas phase, atoms numbered as in the SMILES, hydrogens last, from a machine-learned potential, ±0.1 kcal/mol)

CO/C(COC(C)=O)=N\Cc1ccc(N)cc1

conformer: shape | energy above the lowest (kcal/mol)
- 1: C1-O2-C3-C4 20°; O2-C3-C4-O5 177°; C3-C4-O5-C6 75°; C4-O5-C6-C7 -170°; C3-N9-C10-C11 73° | 0.00
- 2: C1-O2-C3-C4 -18°; O2-C3-C4-O5 -63°; C3-C4-O5-C6 176°; C4-O5-C6-C7 178°; C3-N9-C10-C11 -80° | 0.16
- 3: C1-O2-C3-C4 -6°; O2-C3-C4-O5 178°; C3-C4-O5-C6 -74°; C4-O5-C6-C7 167°; C3-N9-C10-C11 179° | 0.28
- 4: C1-O2-C3-C4 -11°; O2-C3-C4-O5 -67°; C3-C4-O5-C6 177°; C4-O5-C6-C7 178°; C3-N9-C10-C11 -175° | 0.37

CO/C(COC(C)=O)=N/Cc1ccco1

- 1: C1-O2-C3-C4 -178°; O2-C3-C4-O5 -139°; C3-C4-O5-C6 69°; C4-O5-C6-C7 179°; C3-N9-C10-C11 -102° | 0.00
- 2: C1-O2-C3-C4 -179°; O2-C3-C4-O5 -115°; C3-C4-O5-C6 -124°; C4-O5-C6-C7 176°; C3-N9-C10-C11 -101° | 0.81
- 3: C1-O2-C3-C4 -178°; O2-C3-C4-O5 -136°; C3-C4-O5-C6 73°; C4-O5-C6-C7 177°; C3-N9-C10-C11 -115° | 1.61
- 4: C1-O2-C3-C4 178°; O2-C3-C4-O5 -97°; C3-C4-O5-C6 -117°; C4-O5-C6-C7 179°; C3-N9-C10-C11 -111° | 1.63
- 5: C1-O2-C3-C4 -179°; O2-C3-C4-O5 20°; C3-C4-O5-C6 68°; C4-O5-C6-C7 -177°; C3-N9-C10-C11 -172° | 2.05

CO/C(COC(C)=O)=N/Cc1cccs1

- 1: C1-O2-C3-C4 -178°; O2-C3-C4-O5 -138°; C3-C4-O5-C6 68°; C4-O5-C6-C7 179°; C3-N9-C10-C11 -102° | 0.00
- 2: C1-O2-C3-C4 -180°; O2-C3-C4-O5 -112°; C3-C4-O5-C6 -121°; C4-O5-C6-C7 177°; C3-N9-C10-C11 -100° | 0.63
- 3: C1-O2-C3-C4 -180°; O2-C3-C4-O5 -29°; C3-C4-O5-C6 -67°; C4-O5-C6-C7 176°; C3-N9-C10-C11 69° | 1.49
- 4: C1-O2-C3-C4 176°; O2-C3-C4-O5 -84°; C3-C4-O5-C6 -154°; C4-O5-C6-C7 176°; C3-N9-C10-C11 -75° | 1.55

CO/C(COC(F)(F)F)=N\CC(F)F

- 1: C1-O2-C3-C4 -16°; O2-C3-C4-O5 -63°; C3-C4-O5-C6 171°; C4-O5-C6-F7 -63°; C3-N10-C11-C12 -161° | 0.00
- 2: C1-O2-C3-C4 -6°; O2-C3-C4-O5 -57°; C3-C4-O5-C6 -72°; C4-O5-C6-F7 -53°; C3-N10-C11-C12 -168° | 0.40
- 3: C1-O2-C3-C4 4°; O2-C3-C4-O5 -64°; C3-C4-O5-C6 178°; C4-O5-C6-F7 60°; C3-N10-C11-C12 175° | 0.44
- 4: C1-O2-C3-C4 5°; O2-C3-C4-O5 -57°; C3-C4-O5-C6 -70°; C4-O5-C6-F7 -55°; C3-N10-C11-C12 172° | 0.77
- 5: C1-O2-C3-C4 -3°; O2-C3-C4-O5 -60°; C3-C4-O5-C6 171°; C4-O5-C6-F7 -61°; C3-N10-C11-C12 83° | 1.67